Enthalpies of isomers (calculated, isolated molecules, 298.15 K):

**C13H16F3NO (±0.3 kcal/mol)**

isomer: relative enthalpy (kcal/mol)
- C[C@@H](c1ccccn1)[C@@]1(C(F)F)CCOC[C@@H]1F: 0.0
- C[C@@H](c1ccccn1)[C@]1(C(F)F)CCOC[C@@H]1F: 0.2
- C[C@@H](c1ccccn1)[C@]1(C(F)F)CCOC[C@H]1F: 1.1
- C[C@@H](c1ccccn1)[C@@]1(C(F)F)CCOC[C@H]1F: 2.0

**C8H12BFN2O3S (±0.3 kcal/mol)**

- OB(O)[C@@H]1N[C@@H](F)C[C@@H]1COc1cncs1: 0.0
- OB(O)[C@@H]1N[C@H](F)C[C@H]1COc1cncs1: 0.3
- OB(O)[C@@H]1N[C@H](F)C[C@@H]1COc1cncs1: 1.2
- OB(O)[C@@H]1N[C@@H](F)C[C@H]1COc1cncs1: 2.1

**C18H24N4O2 (±0.3 kcal/mol)**

- COc1ncnc2c(O)c([C@@H](C)N3C[C@@H]4CCCC[C@H]4C3)cnc12: 0.0
- COc1ncnc2c(O)c([C@@H](C)N3C[C@H]4CCCC[C@H]4C3)cnc12: 0.3
- COc1ncnc2c(O)c([C@@H](C)N3C[C@H]4CCCC[C@@H]4C3)cnc12: 0.6

**C6H11NO (±0.4 kcal/mol)**

- C=C(C)N1CCCO1: 0.0
- C=CCN1CCCO1: 5.1
- C1CON(C2CC2)C1: 10.2

**C7H12ClNO (±0.5 kcal/mol)**

- CC(C)N1C[C@@H](Cl)CC1=O: 0.0
- CCN1CC[C@@H](Cl)CC1=O: 0.8
- CC(=O)[C@@H]1CCCN[C@@H]1Cl: 9.0
- NC[C@@H]1CCC(=O)[C@@H](Cl)C1: 11.9
- CC(C)[C@@H]1C(=O)N[C@H]1CCl: 14.0
- O[C@@H]1CN[C@@H]2C[C@@H](Cl)C[C@H]12: 15.6
- Cl[C@@]12CCN[C@@H]1CCOC2: 21.9
- CC(C)[C@@H]1CC(=O)N(Cl)C1: 26.2
- CC[C@@H]1CCN(Cl)C(=O)C1: 27.2
- O/N=C\[C@@H]1CCCC[C@H]1Cl: 41.9
- ON[C@@]12CCC[C@H](Cl)[C@@H]1C2: 61.9
- CC[C@@H]1C[C@@H](/C=N/O)[C@H]1Cl: 64.1

**C7H10O3 (±0.2 kcal/mol)**

- CC[C@@H]1C[C@H](C=O)OC1=O: 0.0
- CC[C@@H]1C[C@@H](C=O)OC1=O: 0.5

**C15H22N4OSi (±0.9 kcal/mol)**

- C[Si](C)(C)[C@@](CCn1ccnc1)(C(N)=O)c1ccccn1: 0.0
- C=Cc1nn[nH]c1CNc1ccccc1[Si](C)(C)CCO: 50.0

**C13H13N3O5S2 (±1 kcal/mol)**

- COc1cc(SCc2cc(S(N)(=O)=O)ncn2)cc2c1OCO2: 0.0
- CSCOc1c(C#N)c(C#N)c(O)c(S(C)(=O)=O)c1/C(C)=N/O: 33.1